Conformers, computed (isolated molecules, atoms numbered as in the SMILES, hydrogens last, ±0.1 kcal/mol):

**CN1CO[C@@]2(C)N[C@@H](NC(=O)NC3CCCC3)O[C@@H]2[C@@H](N(C)C)C1**

conformer: shape | energy above the lowest (kcal/mol)
1: N7-C8-N9-C10 62°; C8-N9-C10-O11 146°; N9-C10-N12-C13 -180°; C10-N12-C13-C14 87°; C19-C20-N21-C22 -77°; hydrogen bond N12-H···N7 2.05 Å | 0.00
2: N7-C8-N9-C10 63°; C8-N9-C10-O11 146°; N9-C10-N12-C13 -176°; C10-N12-C13-C14 168°; C19-C20-N21-C22 -88°; hydrogen bond N12-H···N7 2.04 Å | 0.06
3: N7-C8-N9-C10 -170°; C8-N9-C10-O11 157°; N9-C10-N12-C13 -171°; C10-N12-C13-C14 -81°; C19-C20-N21-C22 -87°; hydrogen bond N12-H···O18 2.10 Å | 0.85
4: N7-C8-N9-C10 -171°; C8-N9-C10-O11 154°; N9-C10-N12-C13 -175°; C10-N12-C13-C14 -68°; C19-C20-N21-C22 58°; hydrogen bond N12-H···O18 2.06 Å | 3.38
5: N7-C8-N9-C10 -172°; C8-N9-C10-O11 153°; N9-C10-N12-C13 -171°; C10-N12-C13-C14 78°; C19-C20-N21-C22 -159°; hydrogen bond N12-H···O18 2.02 Å | 5.49

**CN1CO[C@@]2(C)N[C@@H](NC(=O)NC3CCCC3)O[C@@H]2[C@H](N(C)C)C1**

1: N7-C8-N9-C10 -133°; C8-N9-C10-O11 -5°; N9-C10-N12-C13 172°; C10-N12-C13-C14 171°; C19-C20-N21-C22 -140° | 0.00
2: N7-C8-N9-C10 -142°; C8-N9-C10-O11 15°; N9-C10-N12-C13 -170°; C10-N12-C13-C14 -165°; C19-C20-N21-C22 57° | 0.13
3: N7-C8-N9-C10 -154°; C8-N9-C10-O11 15°; N9-C10-N12-C13 -170°; C10-N12-C13-C14 165°; C19-C20-N21-C22 -164° | 0.25
4: N7-C8-N9-C10 -149°; C8-N9-C10-O11 16°; N9-C10-N12-C13 -171°; C10-N12-C13-C14 169°; C19-C20-N21-C22 -158° | 0.34
5: N7-C8-N9-C10 -127°; C8-N9-C10-O11 -6°; N9-C10-N12-C13 171°; C10-N12-C13-C14 168°; C19-C20-N21-C22 177° | 0.41

**CN1CO[C@@]2(C)N[C@@H](NC(=O)NC3CCCC3)O[C@H]2[C@H](N(C)C)C1**

1: N7-C8-N9-C10 -170°; C8-N9-C10-O11 132°; N9-C10-N12-C13 -178°; C10-N12-C13-C14 140°; C19-C20-N21-C22 -61°; hydrogen bond N12-H···O18 2.21 Å; hydrogen bond N12-H···N21 2.25 Å | 0.00
2: N7-C8-N9-C10 62°; C8-N9-C10-O11 150°; N9-C10-N12-C13 -175°; C10-N12-C13-C14 77°; C19-C20-N21-C22 -57°; hydrogen bond N12-H···N7 2.03 Å | 0.63
3: N7-C8-N9-C10 -116°; C8-N9-C10-O11 19°; N9-C10-N12-C13 -166°; C10-N12-C13-C14 78°; C19-C20-N21-C22 -54°; hydrogen bond N9-H···N21 2.17 Å | 0.71
4: N7-C8-N9-C10 -124°; C8-N9-C10-O11 20°; N9-C10-N12-C13 -168°; C10-N12-C13-C14 69°; C19-C20-N21-C22 178°; hydrogen bond N9-H···N21 2.18 Å | 0.99
5: N7-C8-N9-C10 -176°; C8-N9-C10-O11 138°; N9-C10-N12-C13 -173°; C10-N12-C13-C14 75°; C19-C20-N21-C22 -75°; hydrogen bond N12-H···O18 2.12 Å | 1.47

**CC[C@@H](O)Cc1ccccc1**

1: C1-C2-C3-O4 61°; C2-C3-O4-H18 179°; C2-C3-C5-C6 180°; C3-C5-C6-C7 95° | 0.00
2: C1-C2-C3-O4 172°; C2-C3-O4-H18 177°; C2-C3-C5-C6 -179°; C3-C5-C6-C7 96° | 0.52
3: C1-C2-C3-O4 62°; C2-C3-O4-H18 66°; C2-C3-C5-C6 -63°; C3-C5-C6-C7 93° | 0.93
4: C1-C2-C3-O4 170°; C2-C3-O4-H18 63°; C2-C3-C5-C6 -63°; C3-C5-C6-C7 95° | 1.14
5: C1-C2-C3-O4 -59°; C2-C3-O4-H18 -56°; C2-C3-C5-C6 63°; C3-C5-C6-C7 -106° | 2.00

**C=C(/C=C\C#N)Cc1ccccc1**

1: C1-C2-C3-C4 -180°; C1-C2-C7-C8 0°; C2-C7-C8-C9 -89° | 0.00
2: C1-C2-C3-C4 167°; C1-C2-C7-C8 107°; C2-C7-C8-C9 136° | 0.19
3: C1-C2-C3-C4 -38°; C1-C2-C7-C8 122°; C2-C7-C8-C9 130° | 1.40
4: C1-C2-C3-C4 35°; C1-C2-C7-C8 116°; C2-C7-C8-C9 118° | 1.42
5: C1-C2-C3-C4 -37°; C1-C2-C7-C8 1°; C2-C7-C8-C9 88° | 1.95

**C[C@@]12CCC[C@@H]1[C@@H]1OCC[C@H]1CC2**

1: C1 on C2 axial; C3 on C2 equatorial; C5 on C6 axial; O8 on C7 equatorial; C10 on C11 equatorial | 0.00
2: differs in other angles | 2.76
3: differs in other angles | 4.90